# Enthalpies of homolysis, calculated (isolated molecules, 298.15 K, machine-learned potential, ±0.5 kcal/mol)

## C#CC(Br)C[Si](C)(C)C

{"bond": "C-Br", "radicals_formed": "C#C[CH]C[Si](C)(C)C + [Br] (bromine atom)", "enthalpy_of_homolysis_kcal_per_mol": 55.1}
{"bond": "C-C", "radicals_formed": "C#C[CH]Br + [CH2][Si](C)(C)C", "enthalpy_of_homolysis_kcal_per_mol": 76.7}
{"bond": "C-H", "radicals_formed": "C#C[C](Br)C[Si](C)(C)C + [H] (hydrogen atom)", "enthalpy_of_homolysis_kcal_per_mol": 84.5}
{"bond": "C-Si", "radicals_formed": "C#CC([CH2])Br + C[Si](C)C", "enthalpy_of_homolysis_kcal_per_mol": 89.5}
{"bond": "C-Si", "radicals_formed": "C#CC(Br)C[Si](C)C + [CH3] (methyl radical)", "enthalpy_of_homolysis_kcal_per_mol": 92.8}
{"bond": "C-H", "radicals_formed": "C#CC(Br)[CH][Si](C)(C)C + [H] (hydrogen atom)", "enthalpy_of_homolysis_kcal_per_mol": 95.9}
{"bond": "C-H", "radicals_formed": "C#CC(Br)C[Si]([CH2])(C)C + [H] (hydrogen atom)", "enthalpy_of_homolysis_kcal_per_mol": 101.3}
{"bond": "C-C", "radicals_formed": "[C]#C + C[Si](C)(C)C[CH]Br", "enthalpy_of_homolysis_kcal_per_mol": 119.1}
{"bond": "C-H", "radicals_formed": "[C]#CC(Br)C[Si](C)(C)C + [H] (hydrogen atom)", "enthalpy_of_homolysis_kcal_per_mol": 133.5}

## CC1CCCCCC1O

{"bond": "C-C", "radicals_formed": "[CH3] (methyl radical) + OC1[CH]CCCCC1", "enthalpy_of_homolysis_kcal_per_mol": 86.8}
{"bond": "C-H", "radicals_formed": "CC1CCCCC[C]1O + [H] (hydrogen atom)", "enthalpy_of_homolysis_kcal_per_mol": 92.5}
{"bond": "C-O", "radicals_formed": "CC1[CH]CCCCC1 + [OH] (hydroxyl radical)", "enthalpy_of_homolysis_kcal_per_mol": 93.6}
{"bond": "C-H", "radicals_formed": "C[C]1CCCCCC1O + [H] (hydrogen atom)", "enthalpy_of_homolysis_kcal_per_mol": 95.6}
{"bond": "C-H", "radicals_formed": "CC1C[CH]CCCC1O + [H] (hydrogen atom)", "enthalpy_of_homolysis_kcal_per_mol": 96.4}
{"bond": "C-H", "radicals_formed": "CC1CCC[CH]CC1O + [H] (hydrogen atom)", "enthalpy_of_homolysis_kcal_per_mol": 96.5}
{"bond": "C-H", "radicals_formed": "CC1CC[CH]CCC1O + [H] (hydrogen atom)", "enthalpy_of_homolysis_kcal_per_mol": 96.8}
{"bond": "C-H", "radicals_formed": "CC1CCCC[CH]C1O + [H] (hydrogen atom)", "enthalpy_of_homolysis_kcal_per_mol": 96.9}
{"bond": "C-H", "radicals_formed": "CC1[CH]CCCCC1O + [H] (hydrogen atom)", "enthalpy_of_homolysis_kcal_per_mol": 97.5}
{"bond": "C-H", "radicals_formed": "[CH2]C1CCCCCC1O + [H] (hydrogen atom)", "enthalpy_of_homolysis_kcal_per_mol": 101.5}
{"bond": "O-H", "radicals_formed": "CC1CCCCCC1[O] + [H] (hydrogen atom)", "enthalpy_of_homolysis_kcal_per_mol": 105.2}

## NS(=O)(=O)C1C(Cl)CCCC1B(O)O

{"bond": "C-S", "radicals_formed": "N[S](=O)=O + OB(O)C1[CH]C(Cl)CCC1", "enthalpy_of_homolysis_kcal_per_mol": 73.2}
{"bond": "N-S", "radicals_formed": "[NH2] (amino radical) + O=[S](=O)C1C(Cl)CCCC1B(O)O", "enthalpy_of_homolysis_kcal_per_mol": 76.9}
{"bond": "C-Cl", "radicals_formed": "NS(=O)(=O)C1[CH]CCCC1B(O)O + [Cl] (chlorine atom)", "enthalpy_of_homolysis_kcal_per_mol": 86.2}
{"bond": "C-H", "radicals_formed": "NS(=O)(=O)[C]1C(Cl)CCCC1B(O)O + [H] (hydrogen atom)", "enthalpy_of_homolysis_kcal_per_mol": 95.7}
{"bond": "C-H", "radicals_formed": "NS(=O)(=O)C1[C](B(O)O)CCCC1Cl + [H] (hydrogen atom)", "enthalpy_of_homolysis_kcal_per_mol": 96.3}
{"bond": "C-H", "radicals_formed": "NS(=O)(=O)C1C(Cl)[CH]CCC1B(O)O + [H] (hydrogen atom)", "enthalpy_of_homolysis_kcal_per_mol": 98.4}
{"bond": "C-H", "radicals_formed": "NS(=O)(=O)C1[C](Cl)CCCC1B(O)O + [H] (hydrogen atom)", "enthalpy_of_homolysis_kcal_per_mol": 99.4}
{"bond": "C-H", "radicals_formed": "NS(=O)(=O)C1C(Cl)C[CH]CC1B(O)O + [H] (hydrogen atom)", "enthalpy_of_homolysis_kcal_per_mol": 99.6}
{"bond": "C-H", "radicals_formed": "NS(=O)(=O)C1C(Cl)CC[CH]C1B(O)O + [H] (hydrogen atom)", "enthalpy_of_homolysis_kcal_per_mol": 99.6}
{"bond": "C-B", "radicals_formed": "NS(=O)(=O)C1[CH]CCCC1Cl + O[B]O", "enthalpy_of_homolysis_kcal_per_mol": 102.3}
{"bond": "N-H", "radicals_formed": "[NH]S(=O)(=O)C1C(Cl)CCCC1B(O)O + [H] (hydrogen atom)", "enthalpy_of_homolysis_kcal_per_mol": 107.8}
{"bond": "O-H", "radicals_formed": "NS(=O)(=O)C1C(Cl)CCCC1B([O])O + [H] (hydrogen atom)", "enthalpy_of_homolysis_kcal_per_mol": 113.6}
{"bond": "B-O", "radicals_formed": "NS(=O)(=O)C1C(Cl)CCCC1[B]O + [OH] (hydroxyl radical)", "enthalpy_of_homolysis_kcal_per_mol": 148.1}

## COP(=O)(C=CCC(N)=O)OC

{"bond": "C-C", "radicals_formed": "[CH2]C=CP(=O)(OC)OC + N[C]=O", "enthalpy_of_homolysis_kcal_per_mol": 75.7}
{"bond": "C-H", "radicals_formed": "COP(=O)(C=C[CH]C(N)=O)OC + [H] (hydrogen atom)", "enthalpy_of_homolysis_kcal_per_mol": 86.9}
{"bond": "C-O", "radicals_formed": "[CH3] (methyl radical) + COP([O])(=O)C=CCC(N)=O", "enthalpy_of_homolysis_kcal_per_mol": 92.4}
{"bond": "C-H", "radicals_formed": "[CH2]OP(=O)(C=CCC(N)=O)OC + [H] (hydrogen atom)", "enthalpy_of_homolysis_kcal_per_mol": 100.3}
{"bond": "C-C", "radicals_formed": "[CH]=CP(=O)(OC)OC + [CH2]C(N)=O", "enthalpy_of_homolysis_kcal_per_mol": 101.2}
{"bond": "C-N", "radicals_formed": "COP(=O)(C=CC[C]=O)OC + [NH2] (amino radical)", "enthalpy_of_homolysis_kcal_per_mol": 102.5}
{"bond": "C-P", "radicals_formed": "CO[P](=O)OC + [CH]=CCC(N)=O", "enthalpy_of_homolysis_kcal_per_mol": 106.3}
{"bond": "C-H", "radicals_formed": "COP(=O)(C=[C]CC(N)=O)OC + [H] (hydrogen atom)", "enthalpy_of_homolysis_kcal_per_mol": 106.4}
{"bond": "C-H", "radicals_formed": "COP(=O)([C]=CCC(N)=O)OC + [H] (hydrogen atom)", "enthalpy_of_homolysis_kcal_per_mol": 108.1}
{"bond": "O-P", "radicals_formed": "C[O] (methoxy radical) + CO[P](=O)C=CCC(N)=O", "enthalpy_of_homolysis_kcal_per_mol": 109.5}
{"bond": "N-H", "radicals_formed": "COP(=O)(C=CCC([NH])=O)OC + [H] (hydrogen atom)", "enthalpy_of_homolysis_kcal_per_mol": 113.9}